Dumbbell cut from copper, Cu32, computed

Root-mean-square spreads of the atoms along three axes (Å): as cut 6.1 × 1.4 × 1.2, relaxed 2.9 × 1.8 × 1.4

Energy released: 12.4 eV, error not measured

As cut (Å):
Cu (-8.97, -1.79, -0.02); Cu (-9.00, -0.03, -1.80); Cu (-8.94, 0.02, 1.78); Cu (-7.20, -3.55, -0.01); Cu (-7.19, -1.77, -1.82); Cu (-7.16, -1.82, 1.81); Cu (-7.18, -0.03, 0.02); Cu (-7.15, 1.80, 1.77); Cu (-5.39, -1.83, -0.00); Cu (-5.40, 0.03, -1.78); Cu (-5.40, -0.00, 1.83); Cu (-3.60, -1.81, 1.75); Cu (-3.62, -0.01, -0.01); Cu (-1.80, -1.80, -0.01); Cu (-1.79, 0.01, 1.78); Cu (-0.02, -1.81, 1.78); Cu (-0.03, 0.04, -0.01); Cu (1.82, -1.82, -0.03); Cu (1.77, -0.00, 1.80); Cu (3.57, -1.76, 1.85); Cu (3.60, -0.04, -0.04); Cu (5.39, -1.79, -0.00); Cu (5.39, -0.01, -1.82); Cu (5.39, 0.00, 1.77); Cu (5.40, 1.79, 0.00); Cu (7.19, -3.59, -0.00); Cu (7.18, -1.78, -1.81); Cu (7.13, -1.81, 1.75); Cu (7.20, 0.02, 0.00); Cu (7.19, 1.79, 1.77); Cu (9.02, -1.80, -0.04); Cu (8.97, -0.02, 1.79)

Relaxed (Å):
Cu (-4.37, -1.56, 0.39); Cu (-3.67, -0.08, -1.52); Cu (-5.18, 0.76, 0.19); Cu (-2.88, -3.59, 0.48); Cu (-3.55, -2.63, -1.72); Cu (-4.55, -0.30, 2.42); Cu (-2.03, -1.51, -0.34); Cu (-3.20, 2.23, -0.71); Cu (-1.08, -3.39, -1.42); Cu (-1.78, -1.24, -2.73); Cu (-2.95, 0.56, 0.89); Cu (-2.48, -1.68, 2.11); Cu (-1.32, 0.72, -1.17); Cu (0.20, -1.26, -1.32); Cu (-0.78, -0.19, 1.21); Cu (0.07, -1.54, 3.03); Cu (-0.77, 2.15, 0.72); Cu (-0.53, -2.90, 1.02); Cu (1.03, 0.81, 2.35); Cu (1.66, -3.27, 2.14); Cu (1.29, -1.25, 0.92); Cu (1.55, -3.17, -0.48); Cu (1.01, 0.88, -0.35); Cu (2.58, -1.01, 2.95); Cu (1.91, 2.61, 1.12); Cu (3.86, -2.85, -1.41); Cu (2.60, -0.87, -1.15); Cu (3.51, -2.21, 0.90); Cu (3.15, 0.52, 0.78); Cu (3.30, 1.36, 2.98); Cu (4.93, -0.80, -0.36); Cu (4.82, -0.49, 2.12)